# Vibrations, calculated (isolated molecules, harmonic)

## C=CC/C=C\C=C/C1CCC1, C11H16

Harmonic vibrations (cm^-1): 18, 34, 38, 74, 107, 186, 192, 205, 257, 371, 406, 417, 496, 538, 620, 651, 677, 743, 789, 792, 816, 906, 913, 934, 937, 947, 953, 968, 984, 997, 1010, 1021, 1038, 1073, 1107, 1138, 1186, 1204, 1234, 1252, 1255, 1257, 1270, 1276, 1282, 1298, 1307, 1323, 1348, 1404, 1456, 1477, 1482, 1488, 1492, 1517, 1646, 1689, 1701, 3040, 3055, 3058, 3069, 3083, 3093, 3116, 3119, 3130, 3135, 3141, 3152, 3153, 3174, 3182, 3236
Zero-point energy: 629 kJ/mol
Entropy at 298.15 K (vibrations below 60 cm^-1 counted as 60): 456.1 J/(mol K)
Rotational constants (GHz): 4.340, 0.321, 0.318

## C=CC/C=C\C=C\C1CCC1, C11H16

Harmonic vibrations (cm^-1): 12, 35, 81, 85, 124, 158, 179, 229, 272, 354, 367, 428, 459, 548, 593, 633, 653, 759, 787, 800, 862, 893, 913, 938, 939, 950, 956, 973, 993, 999, 1011, 1025, 1038, 1083, 1103, 1142, 1184, 1204, 1221, 1243, 1256, 1257, 1265, 1274, 1283, 1297, 1325, 1331, 1348, 1373, 1442, 1454, 1482, 1491, 1492, 1517, 1661, 1689, 1707, 3032, 3052, 3055, 3060, 3064, 3068, 3115, 3117, 3119, 3134, 3144, 3144, 3155, 3156, 3169, 3242
Zero-point energy: 628 kJ/mol
Entropy at 298.15 K (vibrations below 60 cm^-1 counted as 60): 454.2 J/(mol K)
Rotational constants (GHz): 2.622, 0.380, 0.360

## C/N=C/CO, C3H7NO

Harmonic vibrations (cm^-1): 151, 215, 221, 255, 422, 458, 709, 842, 922, 1067, 1068, 1141, 1145, 1166, 1263, 1330, 1368, 1446, 1475, 1491, 1507, 1510, 1739, 3004, 3007, 3031, 3037, 3102, 3125, 3701
Zero-point energy: 269 kJ/mol
Entropy at 298.15 K (vibrations below 60 cm^-1 counted as 60): 315.1 J/(mol K)
Rotational constants (GHz): 15.314, 2.844, 2.471

## CP(C)ONC#C[C@H](N)n1nnc(C#N)n1, C7H10N7OP

Harmonic vibrations (cm^-1): 10, 23, 28, 44, 58, 97, 110, 122, 173, 179, 198, 210, 229, 258, 281, 310, 332, 347, 373, 395, 434, 486, 532, 551, 568, 600, 686, 719, 721, 733, 736, 754, 761, 827, 829, 863, 873, 904, 970, 1013, 1046, 1097, 1123, 1188, 1229, 1239, 1275, 1311, 1326, 1337, 1368, 1419, 1422, 1436, 1452, 1462, 1465, 1480, 1496, 1665, 2310, 2328, 3025, 3036, 3104, 3117, 3126, 3127, 3139, 3525, 3542, 3624
Zero-point energy: 492 kJ/mol
Entropy at 298.15 K (vibrations below 60 cm^-1 counted as 60): 563.7 J/(mol K)
Rotational constants (GHz): 0.594, 0.316, 0.229

## NCNc1cccnc1NO, C6H10N4O

Harmonic vibrations (cm^-1): 61, 101, 140, 184, 200, 248, 296, 319, 383, 435, 482, 512, 518, 575, 605, 627, 691, 736, 789, 798, 825, 861, 921, 940, 944, 972, 1054, 1078, 1094, 1110, 1143, 1208, 1243, 1280, 1326, 1376, 1397, 1404, 1422, 1470, 1494, 1508, 1528, 1549, 1641, 1648, 1674, 3081, 3131, 3192, 3199, 3218, 3466, 3512, 3532, 3547, 3598
Zero-point energy: 456 kJ/mol
Entropy at 298.15 K (vibrations below 60 cm^-1 counted as 60): 412.2 J/(mol K)
Rotational constants (GHz): 1.614, 0.865, 0.598